Calculated isomers (gas phase, 298.15 K)

**C13H18FNO (±0.3 kcal/mol)**

| isomer | relative enthalpy (kcal/mol) |
| --- | --- |
| CO/C(Cc1ccc(F)cc1)=N\CC(C)C | 4.2 |
| CO/C(Cc1ccc(F)cc1)=N/CC(C)C | 0.0 |

**C13H16S (±0.2 kcal/mol)**

| isomer | relative enthalpy (kcal/mol) |
| --- | --- |
| CSc1cccc(/C=C\C2CCC2)c1 | 0.7 |
| CSc1cccc(/C=C/C2CCC2)c1 | 0.0 |

**C8H14N2O3 (±0.2 kcal/mol)**

| isomer | relative enthalpy (kcal/mol) |
| --- | --- |
| O=[N+]([O-])[C@@H]1CC[C@@H]2CCOC[C@@H]2N1 | 9.8 |
| O=[N+]([O-])[C@@H]1CC[C@H]2CCOC[C@@H]2N1 | 3.8 |
| O=[N+]([O-])[C@@H]1CC[C@H]2CCOC[C@H]2N1 | 1.4 |
| O=[N+]([O-])[C@@H]1CC[C@@H]2CCOC[C@H]2N1 | 0.0 |

**C5H8N2OS (±0.4 kcal/mol)**

| isomer | relative enthalpy (kcal/mol) |
| --- | --- |
| CS[C@@](N)(C#N)CC=O | 11.6 |
| NCc1csc(CO)n1 | 0.0 |

**C6H10N2O (±0.19 kcal/mol)**

| isomer | relative enthalpy (kcal/mol) |
| --- | --- |
| CO/C(C)=N\CCC#N | 3.6 |
| CO/C(C)=N/CCC#N | 0.0 |

**C6H9NO4 (±0.5 kcal/mol)**

| isomer | relative enthalpy (kcal/mol) |
| --- | --- |
| O=C(CC1CC1)OC[N+](=O)[O-] | 105.7 |
| CC/C=C/C(=O)OC[N+](=O)[O-] | 96.2 |
| CON1C[C@@H](C(=O)O)CC1=O | 51.8 |
| C=CN[C@@H](C(=O)O)C(=O)OC | 30.9 |
| O=CCN(C=O)CCC(=O)O | 21.8 |
| CC(=O)OC(=O)CCC(N)=O | 0.0 |